## Geometry of OCC[C@@]1([C@H](Cc2ccccc2)NC2CSSC2)CCNS1, C16H24N2OS3 (calculated, gas phase, Å, at the energy minimum)

46
C16H24N2OS3
C -1.042 2.015 -0.181
H 1.179 -2.341 0.321
H 1.412 1.392 -0.455
H 1.794 -0.012 -3.078
C 2.068 0.796 -2.399
H 0.331 -3.203 1.605
C 0.031 4.574 -0.566
H 0.438 4.542 1.542
H -0.105 -0.199 -1.829
H -0.668 -4.735 0.037
H -2.795 -1.410 1.483
C -0.920 -1.834 0.452
O -1.196 -0.034 3.129
S -1.852 -2.453 -1.028
C 2.794 -0.200 -0.225
H -0.519 4.318 -2.625
H -2.075 0.291 3.329
H -0.247 -1.806 3.115
C -1.269 -1.451 2.996
C -0.511 2.733 0.894
S 4.188 0.918 -0.445
H 1.598 1.723 -2.724
H 0.220 -0.108 1.023
C 0.248 -2.839 0.581
H -0.501 2.279 1.877
H 0.949 -4.510 -0.650
H -2.114 -2.986 1.784
C 0.019 -4.005 -0.391
C 1.629 0.452 -0.970
H 0.073 -2.875 -2.069
H 2.597 -0.287 0.844
C -1.047 2.605 -1.443
N 0.462 -0.429 -1.022
H 0.451 5.558 -0.715
C -0.397 -0.407 0.170
H -1.856 -1.872 3.816
S 3.886 0.938 -2.493
C -1.540 0.611 0.023
C -0.511 3.876 -1.638
H -2.154 0.307 -0.829
N -0.604 -3.470 -1.602
C -1.852 -1.931 1.670
H -1.474 2.067 -2.280
H -2.167 0.580 0.911
H 3.027 -1.180 -0.645
C 0.023 4.001 0.703

Rotational constants (GHz): 0.264, 0.181, 0.140